Heats of reaction, calculated (gas phase, 298.15 K, ±2 kJ/mol)

reaction: ΔH (kJ/mol)
O=CC(Br)CO + OO → O=C(O)C(Br)CO + O: -362.3
O=CC(Br)CO + ClCl → O=CC(Cl)(Br)CO + Cl: -107.5
O=CC(Br)CO → O=CC=CO + Br: 8.2
O=CC(Br)CO + CN → CN=CC(Br)CO + O: -31.2
O=CC(Br)CO + C → CCO + O=CCBr: 29.9
O=CC(Br)CO → O=CC(Br)C=O + [H][H]: 97.7
O=CC(Br)CO + O → OCC(Br)C(O)O: -31.6
O=CC(Br)CO + C → CC=O + OCCBr: 11.2